## Reaction enthalpies from bond strengths (calculated, gas phase, 298.15 K, bond dissociation enthalpies in kcal/mol, from a machine-learned potential, ±0.5 kcal/mol)

NC(=O)C1CCCC(Br)C1 + BrBr → Br + NC(=O)C1CCCC(Br)C1Br: ΔH -11.5 kcal/mol
  broken: H-C in NC(=O)C1CCCC(Br)C1 96.8, Br-Br in BrBr 46.0
  formed: H-Br in Br 87.2, C-Br in NC(=O)C1CCCC(Br)C1Br 67.1

NC(=O)C1CCCC(C(F)(F)F)C1 + ClCl → NC(=O)C1CC(Cl)CC(C(F)(F)F)C1 + Cl: ΔH -30.6 kcal/mol
  broken: C-H in NC(=O)C1CCCC(C(F)(F)F)C1 99.2, Cl-Cl in ClCl 57.8
  formed: C-Cl in NC(=O)C1CC(Cl)CC(C(F)(F)F)C1 84.6, H-Cl in Cl 103.0

NC(=O)C1CCCC(C=O)C1 + O → NC(=O)C1CCC(O)C(C=O)C1 + [H][H]: ΔH 17.4 kcal/mol
  broken: C-H in NC(=O)C1CCCC(C=O)C1 99.1, O-H in O 118.6
  formed: C-O in NC(=O)C1CCC(O)C(C=O)C1 96.2, H-H in [H][H] 104.1